**Computed bond dissociation enthalpy by substituent (isolated molecules, 298.15 K, machine-learned potential, ±0.5 kcal/mol)**

substituent: molecule | product | bond dissociation enthalpy (kcal/mol)
H: COC(=O)OCSC | COC(=O)O[CH]SC + [H] | 94.2
2-furyl: CSCOC(=O)OCc1ccco1 | CS[CH]OC(=O)OCc1ccco1 + [H] | 94.3
dimethylphosphino: CSCOC(=O)OCP(C)C | CS[CH]OC(=O)OCP(C)C + [H] | 94.3
phenoxy: CSCOC(=O)OCOc1ccccc1 | CS[CH]OC(=O)OCOc1ccccc1 + [H] | 94.4
bromo: CSCOC(=O)OCBr | CS[CH]OC(=O)OCBr + [H] | 95.0
2-thienyl: CSCOC(=O)OCc1cccs1 | CS[CH]OC(=O)OCc1cccs1 + [H] | 95.3
chloromethyl: CSCOC(=O)OCCCl | CS[CH]OC(=O)OCCCl + [H] | 95.6
difluoromethyl: CSCOC(=O)OCC(F)F | CS[CH]OC(=O)OCC(F)F + [H] | 95.7

difluoromethyl: COP(C)(=O)OCC(F)F | [CH2]P(=O)(OC)OCC(F)F + [H] | 103.3
allyl: C=CCCOP(C)(=O)OC | [CH2]P(=O)(OC)OCCC=C + [H] | 103.5
H: COP(C)(=O)OC | [CH2]P(=O)(OC)OC + [H] | 103.5
cyclobutyl: COP(C)(=O)OCC1CCC1 | [CH2]P(=O)(OC)OCC1CCC1 + [H] | 103.5
methoxymethyl: COCCOP(C)(=O)OC | [CH2]P(=O)(OC)OCCOC + [H] | 103.5
propargyl: C#CCCOP(C)(=O)OC | C#CCCOP([CH2])(=O)OC + [H] | 103.6
isopropyl: COP(C)(=O)OCC(C)C | [CH2]P(=O)(OC)OCC(C)C + [H] | 103.6
carbamoyl: COP(C)(=O)OCC(N)=O | [CH2]P(=O)(OC)OCC(N)=O + [H] | 103.7
4-methoxyphenyl: COc1ccc(COP(C)(=O)OC)cc1 | [CH2]P(=O)(OC)OCc1ccc(OC)cc1 + [H] | 103.7
fluoromethyl: COP(C)(=O)OCCF | [CH2]P(=O)(OC)OCCF + [H] | 103.7
dimethylamino: COP(C)(=O)OCN(C)C | [CH2]P(=O)(OC)OCN(C)C + [H] | 103.7
4-aminophenyl: COP(C)(=O)OCc1ccc(N)cc1 | [CH2]P(=O)(OC)OCc1ccc(N)cc1 + [H] | 103.8
carboxy: COP(C)(=O)OCC(=O)O | [CH2]P(=O)(OC)OCC(=O)O + [H] | 103.8
methoxy: COCOP(C)(=O)OC | [CH2]P(=O)(OC)OCOC + [H] | 103.9
propynyl: CC#CCOP(C)(=O)OC | [CH2]P(=O)(OC)OCC#CC + [H] | 103.9
acetoxy: COP(C)(=O)OCOC(C)=O | [CH2]P(=O)(OC)OCOC(C)=O + [H] | 103.9
cyclopropyl: COP(C)(=O)OCC1CC1 | [CH2]P(=O)(OC)OCC1CC1 + [H] | 104.0
fluoro: COP(C)(=O)OCF | [CH2]P(=O)(OC)OCF + [H] | 104.1
hydroxymethyl: COP(C)(=O)OCCO | [CH2]P(=O)(OC)OCCO + [H] | 104.1
4-pyridyl: COP(C)(=O)OCc1ccncc1 | [CH2]P(=O)(OC)OCc1ccncc1 + [H] | 104.1

ethyl: CCc1ccc(C=O)[nH]1 | CCc1[c]cc(C=O)[nH]1 + [H] | 119.5
hydroxymethyl: O=Cc1ccc(CO)[nH]1 | O=Cc1c[c]c(CO)[nH]1 + [H] | 119.6
H: O=Cc1ccc[nH]1 | O=Cc1c[c]c[nH]1 + [H] | 119.7
trifluoromethyl: O=Cc1ccc(C(F)(F)F)[nH]1 | O=Cc1c[c]c(C(F)(F)F)[nH]1 + [H] | 120.6
cyano: N#Cc1ccc(C=O)[nH]1 | N#Cc1[c]cc(C=O)[nH]1 + [H] | 120.8
methylsulfonyl: CS(=O)(=O)c1ccc(C=O)[nH]1 | CS(=O)(=O)c1[c]cc(C=O)[nH]1 + [H] | 120.9
acetoxy: CC(=O)Oc1ccc(C=O)[nH]1 | CC(=O)Oc1[c]cc(C=O)[nH]1 + [H] | 120.9
nitro: O=Cc1ccc([N+](=O)[O-])[nH]1 | O=Cc1c[c]c([N+](=O)[O-])[nH]1 + [H] | 121.8